Relaxed molecules: calculated positions (Å); atoms in the order of the SMILES, hydrogens last

O1: at (-1.22, 3.10, 2.34)
C2: at (-1.46, 2.06, 1.78)
C3: at (-0.59, 0.82, 1.89)
C4: at (-0.07, 0.48, 0.52)
C5: at (-0.40, -0.63, -0.14)
C6: at (0.08, -0.99, -1.45)
C7: at (-0.12, -2.10, -2.22)
C8: at (0.62, -1.89, -3.42)
C9: at (1.20, -0.68, -3.30)
O10: at (0.89, -0.11, -2.10)
C11: at (0.52, 1.05, 2.90)
Cl12: at (1.40, -0.46, 3.22)
H13: at (-2.33, 1.95, 1.11)
H14: at (-1.24, 0.01, 2.23)
H15: at (0.61, 1.19, 0.07)
H16: at (-1.07, -1.36, 0.32)
H17: at (-0.72, -2.95, -1.95)
H18: at (0.70, -2.56, -4.27)
H19: at (1.85, -0.10, -3.94)
H20: at (0.11, 1.39, 3.85)
H21: at (1.24, 1.78, 2.55)

Bonds of each atom but hydrogen, with their lengths:
O1: C2 1.21
C2: O1 1.21, C3 1.52, H13 1.10
C3: C2 1.52, C4 1.50, C11 1.52, H14 1.09
C4: C3 1.50, C5 1.33, H15 1.08
C5: C4 1.33, C6 1.44, H16 1.09
C6: C5 1.44, C7 1.37, O10 1.36
C7: C6 1.37, C8 1.43, H17 1.07
C8: C7 1.43, C9 1.35, H18 1.09
C9: C8 1.35, O10 1.36, H19 1.08
O10: C6 1.36, C9 1.36
C11: C3 1.52, Cl12 1.78, H20 1.09, H21 1.08
Cl12: C11 1.78

Double bonds: O1=C2, C4=C5
Aromatic bonds: C6:C7, C6:O10, C7:C8, C8:C9, C9:O10

C3 [C@@H]: H14, C4, C11 clockwise seen from C2
C4=C5 E: C3 and C6 on opposite sides

SMILES: O=C[C@@H](/C=C/c1ccco1)CCl

C1: at (0.47, 1.95, -1.25)
C2: at (0.20, 0.48, -1.09)
O3: at (0.31, -0.30, -2.02)
C4: at (-0.23, 0.03, 0.29)
C5: at (-0.30, -1.45, 0.44)
C6: at (-0.32, -2.10, 1.60)
Cl7: at (-0.28, -1.29, 3.13)
H8: at (1.38, 2.20, -0.71)
H9: at (0.60, 2.19, -2.30)
H10: at (-0.34, 2.54, -0.82)
H11: at (-1.21, 0.49, 0.48)
H12: at (0.44, 0.48, 1.03)
H13: at (-0.33, -2.04, -0.47)
H14: at (-0.37, -3.17, 1.68)

Bonds of each atom but hydrogen, with their lengths:
C1: C2 1.50, H8 1.09, H9 1.08, H10 1.09
C2: C1 1.50, O3 1.22, C4 1.51
O3: C2 1.22
C4: C2 1.51, C5 1.49, H11 1.10, H12 1.09
C5: C4 1.49, C6 1.33, H13 1.08
C6: C5 1.33, Cl7 1.73, H14 1.07
Cl7: C6 1.73

Double bonds: C2=O3, C5=C6

C5=C6 Z: C4 and Cl7 on the same side

SMILES: CC(=O)C/C=C\Cl

C1: at (0.46, -1.04, 1.52)
C2: at (-0.51, -0.35, 0.57)
C3: at (-1.41, 0.64, 1.31)
C4: at (0.25, 0.37, -0.51)
C5: at (-0.30, 0.53, -1.87)
N6: at (0.75, -0.49, -1.61)
C7: at (1.98, -0.19, -2.07)
N8: at (3.05, 0.01, -2.47)
H9: at (1.09, -1.75, 0.98)
H10: at (1.10, -0.31, 2.01)
H11: at (-0.09, -1.59, 2.29)
H12: at (-1.13, -1.10, 0.08)
H13: at (-2.11, 1.13, 0.63)
H14: at (-1.99, 0.13, 2.08)
H15: at (-0.82, 1.41, 1.80)
H16: at (0.94, 1.14, -0.18)
H17: at (-1.26, 0.09, -2.11)
H18: at (0.00, 1.39, -2.45)

Bonds of each atom but hydrogen, with their lengths:
C1: C2 1.52, H9 1.09, H10 1.09, H11 1.09
C2: C1 1.52, C3 1.53, C4 1.50, H12 1.09
C3: C2 1.53, H13 1.09, H14 1.09, H15 1.09
C4: C2 1.50, C5 1.48, N6 1.48, H16 1.09
C5: C4 1.48, N6 1.49, H17 1.08, H18 1.08
N6: C4 1.48, C5 1.49, C7 1.35
C7: N6 1.35, N8 1.16
N8: C7 1.16

Triple bond: C7#N8

SMILES: CC(C)[C@@H]1CN1C#N

C1: at (2.93, -2.43, 1.78)
S2: at (1.18, -2.04, 1.86)
O3: at (0.73, -2.48, 3.21)
C4: at (1.39, -0.24, 1.93)
C5: at (1.89, 0.30, 0.57)
C6: at (0.95, 1.47, 0.25)
C7: at (-0.38, 1.03, 0.86)
O8: at (-0.95, -0.04, 0.12)
C9: at (-1.53, 0.23, -1.09)
C10: at (-1.96, -0.88, -1.81)
C11: at (-2.59, -0.71, -3.03)
C12: at (-2.79, 0.56, -3.55)
C13: at (-2.37, 1.67, -2.83)
C14: at (-1.73, 1.51, -1.60)
C15: at (0.04, 0.43, 2.20)
H16: at (3.37, -2.02, 0.88)
H17: at (3.01, -3.52, 1.77)
H18: at (3.41, -2.03, 2.68)
H19: at (2.09, -0.07, 2.75)
H20: at (1.79, -0.47, -0.20)
H21: at (2.93, 0.60, 0.61)
H22: at (0.88, 1.67, -0.82)
H23: at (1.28, 2.38, 0.74)
H24: at (-1.10, 1.83, 0.97)
H25: at (-1.80, -1.86, -1.39)
H26: at (-2.92, -1.58, -3.58)
H27: at (-3.28, 0.69, -4.51)
H28: at (-2.52, 2.66, -3.22)
H29: at (-1.41, 2.39, -1.06)
H30: at (-0.71, -0.26, 2.59)
H31: at (0.16, 1.23, 2.92)

Bonds of each atom but hydrogen, with their lengths:
C1: S2 1.79, H16 1.08, H17 1.09, H18 1.10
S2: C1 1.79, O3 1.49, C4 1.81
O3: S2 1.49
C4: S2 1.81, C5 1.55, C15 1.53, H19 1.09
C5: C4 1.55, C6 1.53, H20 1.09, H21 1.08
C6: C5 1.53, C7 1.53, H22 1.09, H23 1.08
C7: C6 1.53, O8 1.42, C15 1.53, H24 1.08
O8: C7 1.42, C9 1.37
C9: O8 1.37, C10 1.39, C14 1.39
C10: C9 1.39, C11 1.38, H25 1.08
C11: C10 1.38, C12 1.39, H26 1.08
C12: C11 1.39, C13 1.39, H27 1.09
C13: C12 1.39, C14 1.40, H28 1.07
C14: C9 1.39, C13 1.40, H29 1.08
C15: C4 1.53, C7 1.53, H30 1.09, H31 1.08

Double bond: S2=O3
Aromatic bonds: C9:C10, C9:C14, C10:C11, C11:C12, C12:C13, C13:C14

C7 [C@@H]: H24, O8, C15 clockwise seen from C6

SMILES: C[S@@](=O)[C@H]1CC[C@@H](Oc2ccccc2)C1

O1: at (0.30, -3.23, -0.61)
P2: at (-0.88, -2.96, 0.19)
O3: at (-2.11, -2.37, -0.60)
O4: at (-1.47, -4.20, 0.96)
O5: at (-0.75, -1.93, 1.39)
C6: at (-0.44, -0.59, 1.19)
C7: at (-1.09, 0.32, 2.01)
C8: at (-0.79, 1.67, 1.88)
C9: at (0.14, 2.09, 0.94)
C10: at (0.78, 1.17, 0.13)
C11: at (1.77, 1.63, -0.91)
C12: at (1.11, 1.93, -2.24)
F13: at (0.20, 2.89, -2.14)
F14: at (2.02, 2.33, -3.14)
F15: at (0.50, 0.85, -2.75)
C16: at (0.50, -0.19, 0.26)
H17: at (-1.99, -2.48, -1.55)
H18: at (-0.85, -4.93, 0.94)
H19: at (-1.81, -0.04, 2.73)
H20: at (-1.29, 2.39, 2.52)
H21: at (0.36, 3.15, 0.84)
H22: at (2.53, 0.87, -1.10)
H23: at (2.27, 2.54, -0.60)
H24: at (1.00, -0.92, -0.36)

Bonds of each atom but hydrogen, with their lengths:
O1: P2 1.45
P2: O1 1.45, O3 1.58, O4 1.57, O5 1.59
O3: P2 1.58, H17 0.96
O4: P2 1.57, H18 0.96
O5: P2 1.59, C6 1.39
C6: O5 1.39, C7 1.39, C16 1.38
C7: C6 1.39, C8 1.39, H19 1.08
C8: C7 1.39, C9 1.39, H20 1.09
C9: C8 1.39, C10 1.38, H21 1.09
C10: C9 1.38, C11 1.51, C16 1.39
C11: C10 1.51, C12 1.51, H22 1.09, H23 1.08
C12: C11 1.51, F13 1.33, F14 1.34, F15 1.34
F13: C12 1.33
F14: C12 1.34
F15: C12 1.34
C16: C6 1.38, C10 1.39, H24 1.08

Double bond: O1=P2
Aromatic bonds: C6:C7, C6:C16, C7:C8, C8:C9, C9:C10, C10:C16

SMILES: O=P(O)(O)Oc1cccc(CC(F)(F)F)c1

C1: at (-1.83, -3.85, 0.46)
C2: at (-0.82, -3.30, -0.23)
O3: at (-0.08, -2.22, 0.11)
C4: at (-0.45, -1.58, 1.32)
C5: at (0.40, -0.35, 1.48)
C6: at (1.06, -0.15, 2.63)
C7: at (0.43, 0.63, 0.37)
C8: at (-0.66, 0.75, -0.50)
C9: at (-0.66, 1.70, -1.51)
C10: at (0.45, 2.51, -1.66)
N11: at (0.47, 3.51, -2.73)
O12: at (-0.52, 3.59, -3.44)
O13: at (1.47, 4.21, -2.84)
C14: at (1.56, 2.40, -0.83)
C15: at (1.54, 1.46, 0.18)
H16: at (-2.18, -3.47, 1.40)
H17: at (-2.32, -4.71, 0.05)
H18: at (-0.49, -3.71, -1.17)
H19: at (-0.31, -2.25, 2.16)
H20: at (-1.51, -1.31, 1.27)
H21: at (1.03, -0.90, 3.41)
H22: at (1.61, 0.75, 2.82)
H23: at (-1.52, 0.10, -0.40)
H24: at (-1.49, 1.80, -2.19)
H25: at (2.41, 3.04, -0.98)
H26: at (2.40, 1.34, 0.82)

Bonds of each atom but hydrogen, with their lengths:
C1: C2 1.34, H16 1.07, H17 1.07
C2: C1 1.34, O3 1.35, H18 1.08
O3: C2 1.35, C4 1.42
C4: O3 1.42, C5 1.50, H19 1.08, H20 1.09
C5: C4 1.50, C6 1.34, C7 1.48
C6: C5 1.34, H21 1.08, H22 1.07
C7: C5 1.48, C8 1.40, C15 1.40
C8: C7 1.40, C9 1.39, H23 1.08
C9: C8 1.39, C10 1.38, H24 1.08
C10: C9 1.38, N11 1.46, C14 1.39
N11: C10 1.46, O12 1.22, O13 1.23
O12: N11 1.22
O13: N11 1.23
C14: C10 1.39, C15 1.38, H25 1.07
C15: C7 1.40, C14 1.38, H26 1.08

Double bonds: C1=C2, C5=C6, N11=O12
Aromatic bonds: C7:C8, C7:C15, C8:C9, C9:C10, C10:C14, C14:C15

SMILES: C=COCC(=C)c1ccc([N+](=O)[O-])cc1